## Calculated conformers (gas phase, atoms numbered as in the SMILES, hydrogens last, from a machine-learned potential, ±0.4 kJ/mol)

### C#CC/C=C/c1cccc(C(F)(F)F)c1

| conformer | shape | ΔE (kJ/mol) |
| --- | --- | --- |
| 1 | C2-C3-C4-C5 0°; C4-C5-C6-C7 167°; C9-C10-C11-F12 84° | 0.0 |
| 2 | C2-C3-C4-C5 0°; C4-C5-C6-C7 -16°; C9-C10-C11-F12 85° | 0.6 |
| 3 | C2-C3-C4-C5 123°; C4-C5-C6-C7 15°; C9-C10-C11-F12 151° | 3.2 |
| 4 | C2-C3-C4-C5 124°; C4-C5-C6-C7 166°; C9-C10-C11-F12 -157° | 3.2 |
| 5 | C2-C3-C4-C5 123°; C4-C5-C6-C7 168°; C9-C10-C11-F12 143° | 3.4 |

### C#CC/C=C\c1cccc(C(F)(F)F)c1

| conformer | shape | ΔE (kJ/mol) |
| --- | --- | --- |
| 1 | C2-C3-C4-C5 100°; C4-C5-C6-C7 143°; C9-C10-C11-F12 1° | 0.0 |
| 2 | C2-C3-C4-C5 103°; C4-C5-C6-C7 -40°; C9-C10-C11-F12 -152° | 0.1 |
| 3 | C2-C3-C4-C5 -103°; C4-C5-C6-C7 40°; C9-C10-C11-F12 89° | 0.2 |
| 4 | C2-C3-C4-C5 -140°; C4-C5-C6-C7 142°; C9-C10-C11-F12 97° | 2.5 |

### C#CC/C=C/c1cccc(C)c1

| conformer | shape | ΔE (kJ/mol) |
| --- | --- | --- |
| 1 | C2-C3-C4-C5 0°; C4-C5-C6-C7 11° | 0.0 |
| 2 | C2-C3-C4-C5 0°; C4-C5-C6-C7 169° | 0.1 |
| 3 | C2-C3-C4-C5 123°; C4-C5-C6-C7 -169° | 2.2 |
| 4 | C2-C3-C4-C5 125°; C4-C5-C6-C7 174° | 2.2 |
| 5 | C2-C3-C4-C5 122°; C4-C5-C6-C7 -20° | 2.6 |